# Tautomers (computed, gas phase, 298.15 K, ±0.4 to 1 kcal/mol)

{"tautomer_a": "NCCOC(O)=C(O)Cc1ccccc1", "tautomer_b": "NCCOC(=O)C(O)Cc1ccccc1", "delta_h_a_to_b_kcal_per_mol": -25.3, "delta_g_a_to_b_kcal_per_mol": -25.5}
{"tautomer_a": "NCCOC(O)C(=O)Cc1ccccc1", "tautomer_b": "NCCOC(=O)C(O)Cc1ccccc1", "delta_h_a_to_b_kcal_per_mol": -14.6, "delta_g_a_to_b_kcal_per_mol": -14.6}
{"tautomer_a": "NCCOC(O)C(O)=Cc1ccccc1", "tautomer_b": "NCCOC(=O)C(O)Cc1ccccc1", "delta_h_a_to_b_kcal_per_mol": -21.4, "delta_g_a_to_b_kcal_per_mol": -22.6}
{"tautomer_a": "OC(O)=Cc1cccc(COc2ccccc2)c1", "tautomer_b": "O=C(O)Cc1cccc(COc2ccccc2)c1", "delta_h_a_to_b_kcal_per_mol": -19.7, "delta_g_a_to_b_kcal_per_mol": -20.0}
{"tautomer_a": "OC(=Cc1cccs1)NCc1ccco1", "tautomer_b": "O=C(Cc1cccs1)NCc1ccco1", "delta_h_a_to_b_kcal_per_mol": -20.1, "delta_g_a_to_b_kcal_per_mol": -20.2}
{"tautomer_a": "OC(Cc1cccs1)=NCc1ccco1", "tautomer_b": "O=C(Cc1cccs1)NCc1ccco1", "delta_h_a_to_b_kcal_per_mol": -14.6, "delta_g_a_to_b_kcal_per_mol": -15.3}
{"tautomer_a": "COC(=O)C1=C(N=O)CCC(C(CO)OC)=C1CN", "tautomer_b": "COC(=O)c1c(NO)ccc(C(CO)OC)c1CN", "delta_h_a_to_b_kcal_per_mol": -31.8, "delta_g_a_to_b_kcal_per_mol": -31.8}
{"tautomer_a": "COC(O)=C1C(N=O)=CC=C(C(CO)OC)C1CN", "tautomer_b": "COC(=O)c1c(NO)ccc(C(CO)OC)c1CN", "delta_h_a_to_b_kcal_per_mol": -50.3, "delta_g_a_to_b_kcal_per_mol": -50.4}
{"tautomer_a": "COC(=O)C1C(CN)=C(C(CO)OC)C=CC1N=O", "tautomer_b": "COC(=O)c1c(NO)ccc(C(CO)OC)c1CN", "delta_h_a_to_b_kcal_per_mol": -33.2, "delta_g_a_to_b_kcal_per_mol": -33.2}
{"tautomer_a": "C=CCNC=CC=O", "tautomer_b": "C=CCN=CCC=O", "delta_h_a_to_b_kcal_per_mol": 9.3, "delta_g_a_to_b_kcal_per_mol": 8.2}
{"tautomer_a": "C=CCN=CC=CO", "tautomer_b": "C=CCN=CCC=O", "delta_h_a_to_b_kcal_per_mol": 4.9, "delta_g_a_to_b_kcal_per_mol": 3.4}
{"tautomer_a": "CC(C)CCCCC=[N+]([O-])O", "tautomer_b": "CC(C)CCCCC[N+](=O)[O-]", "delta_h_a_to_b_kcal_per_mol": -11.8, "delta_g_a_to_b_kcal_per_mol": -11.9}
{"tautomer_a": "C=C(O)NC1CC(Br)CO1", "tautomer_b": "CC(=O)NC1CC(Br)CO1", "delta_h_a_to_b_kcal_per_mol": -24.4, "delta_g_a_to_b_kcal_per_mol": -25.3}
{"tautomer_a": "CC(O)=NC1CC(Br)CO1", "tautomer_b": "CC(=O)NC1CC(Br)CO1", "delta_h_a_to_b_kcal_per_mol": -10.4, "delta_g_a_to_b_kcal_per_mol": -11.4}
{"tautomer_a": "C=C(O)CNC(O)=CCl", "tautomer_b": "CC(=O)CNC(=O)CCl", "delta_h_a_to_b_kcal_per_mol": -36.0, "delta_g_a_to_b_kcal_per_mol": -37.5}
{"tautomer_a": "C=C(O)CNC(=O)CCl", "tautomer_b": "CC(=O)CNC(=O)CCl", "delta_h_a_to_b_kcal_per_mol": -10.5, "delta_g_a_to_b_kcal_per_mol": -12.3}
{"tautomer_a": "C=C(O)CN=C(O)CCl", "tautomer_b": "CC(=O)CNC(=O)CCl", "delta_h_a_to_b_kcal_per_mol": -27.2, "delta_g_a_to_b_kcal_per_mol": -28.4}
{"tautomer_a": "CC(=O)CNC(O)=CCl", "tautomer_b": "CC(=O)CNC(=O)CCl", "delta_h_a_to_b_kcal_per_mol": -24.5, "delta_g_a_to_b_kcal_per_mol": -25.0}
{"tautomer_a": "CS(=O)(=O)C1C=C(O)N(F)C1", "tautomer_b": "CS(=O)(=O)C1CC(=O)N(F)C1", "delta_h_a_to_b_kcal_per_mol": -13.0, "delta_g_a_to_b_kcal_per_mol": -13.1}
{"tautomer_a": "NCN(Cn1nnc2c(C=O)cccc21)C1CCC(=C(O)O)C1", "tautomer_b": "NCN(Cn1nnc2c(C=O)cccc21)C1CCC(C(=O)O)C1", "delta_h_a_to_b_kcal_per_mol": -23.7, "delta_g_a_to_b_kcal_per_mol": -24.1}
{"tautomer_a": "N=C(O)N1CCC(Cc2ccccc2)C1", "tautomer_b": "NC(=O)N1CCC(Cc2ccccc2)C1", "delta_h_a_to_b_kcal_per_mol": -14.9, "delta_g_a_to_b_kcal_per_mol": -14.3}
{"tautomer_a": "C=CC(C=C(O)O)OC=CC(=O)O", "tautomer_b": "C=CC(CC(=O)O)OC=CC(=O)O", "delta_h_a_to_b_kcal_per_mol": -23.8, "delta_g_a_to_b_kcal_per_mol": -23.6}